## Calculated electron affinities of radicals (isolated molecules, 298.15 K, machine-learned potential, ±0.5 kcal/mol)

radical: anion, electron affinity (kcal/mol)
- COC=C[C](C=O)C(F)F: COC=C[C-](C=O)C(F)F, 50.9
- COB([O])n1nc(N(O)CCCc2ccccc2)nc1Cl: COB([O-])n1nc(N(O)CCCc2ccccc2)nc1Cl, 95.9
- COB(O)n1nc(N([O])CCCc2ccccc2)nc1Cl: COB(O)n1nc(N([O-])CCCc2ccccc2)nc1Cl, 35.5
- [O]C(=O)CC#CCc1ccco1: O=C([O-])CC#CCc1ccco1, 87.5
- O=C(O)[CH]C#CCc1ccco1: O=C(O)[CH-]C#CCc1ccco1, 49.8
- [O]CCc1cnnnc1: [O-]CCc1cnnnc1, 62.7